Reaction energies (calculated, gas phase, 298.15 K, from a machine-learned potential, ±0.03 eV):

reaction	heat of reaction (eV)	ΔG (eV)
CC(=O)C1CSCC(C(N)=O)C1 + methylamine, CN = CN=C(C)C1CSCC(C(N)=O)C1 + water, O	-0.056	0.006
CC(=O)C1CSCC(C(N)=O)C1 + hydrogen cyanide, C#N = CC(O)(C#N)C1CSCC(C(N)=O)C1	-0.436	0.050
CC(=O)C1CSCSC1 + hydrogen peroxide, OO = CC(=O)C1CSCS(=O)C1 + water, O	-2.290	-2.261
CC(=O)C1CSCSC1 + chlorine, ClCl = CC(=O)C1(Cl)CSCSC1 + hydrogen chloride, Cl	-1.238	-1.212